**Calculated reaction thermochemistry (isolated molecules, 298.15 K, machine-learned potential, ±4 kJ/mol)**

| reaction | type | heat of reaction (kJ/mol) |
| --- | --- | --- |
| Nc1c[nH]c(Cl)n1 + hydrogen bromide (Br) ⇌ Nc1c[nH]c(Br)n1 + hydrogen chloride (Cl) | reverse of the exchange of bromine for chlorine | -3.2 |
| Nc1nc(Br)[nH]c1Cl + hydrogen chloride (Cl) ⇌ Nc1c[nH]c(Br)n1 + chlorine (ClCl) | reverse of the chlorination of the aromatic ring | 109.4 |
| Nc1nc(Br)[nH]c1[N+](=O)[O-] + water (O) ⇌ Nc1c[nH]c(Br)n1 + nitric acid (O[N+](=O)[O-]) | reverse of the nitration of the aromatic ring with nitric acid | 143.8 |
| CN(C)COC(=O)Cc1ccccc1[N+](=O)[O-] + water (O) ⇌ CN(C)COC(=O)Cc1ccccc1 + nitric acid (O[N+](=O)[O-]) | reverse of the nitration of the aromatic ring with nitric acid | 118.6 |
| CN(C)C(Cl)OC(=O)Cc1ccccc1 + hydrogen chloride (Cl) ⇌ CN(C)COC(=O)Cc1ccccc1 + chlorine (ClCl) | reverse of the chlorination of a saturated carbon | 128.1 |
| CN(C)COC(=O)C(Cl)c1ccccc1 + hydrogen chloride (Cl) ⇌ CN(C)COC(=O)Cc1ccccc1 + chlorine (ClCl) | reverse of the chlorination of a saturated carbon | 101.7 |
| CN(C)COC(=O)Cc1cccc(Cl)c1 + hydrogen chloride (Cl) ⇌ CN(C)COC(=O)Cc1ccccc1 + chlorine (ClCl) | reverse of the chlorination of the aromatic ring | 119.3 |
| C#Cc1ccc(OP(=O)(OC)OC)cc1Cl + hydrogen chloride (Cl) ⇌ C#Cc1ccc(OP(=O)(OC)OC)cc1 + chlorine (ClCl) | reverse of the chlorination of the aromatic ring | 116.2 |
| C#Cc1ccc(OP(=O)(O)OC)cc1 + methanol (CO) ⇌ C#Cc1ccc(OP(=O)(OC)OC)cc1 + water (O) | reverse of the hydrolysis of the phosphate | -12.7 |
| acetylene (C#C) + COP(=O)(OC)Oc1ccc(C)cc1 ⇌ C#Cc1ccc(OP(=O)(OC)OC)cc1 + methane (C) | reverse of the exchange of groups with methane | -34.1 |
| C#Cc1ccc(OP(=O)(OC)OC)c(Cl)c1 + hydrogen chloride (Cl) ⇌ C#Cc1ccc(OP(=O)(OC)OC)cc1 + chlorine (ClCl) | reverse of the chlorination of the aromatic ring | 114.1 |